## Geometry (computed, isolated molecules, Å, at the energy minimum)

27
C10H14O3
C -2.40 -0.50 2.73
H -2.17 -0.71 -0.38
H -0.68 0.66 3.08
H -0.29 -0.27 -2.25
H 2.85 -1.07 -4.05
O 1.05 1.78 1.48
O -3.42 -0.22 2.15
C -1.02 -0.07 2.35
H 1.80 -0.79 -0.52
C 2.51 -1.04 -3.02
H -1.74 1.31 0.88
O -2.39 -1.26 3.85
H -1.27 1.10 -1.74
H 2.22 -1.98 -2.57
H 2.74 1.02 -2.82
C -0.97 0.53 0.96
C -1.14 -0.42 -0.22
H 0.88 2.04 -1.25
C 0.69 1.05 -0.81
C 1.97 0.21 -0.92
H -3.31 -1.47 4.04
C 0.35 1.22 0.66
C -0.54 0.36 -1.40
H -0.35 -0.93 2.43
C 2.45 0.10 -2.34
H 2.74 0.69 -0.31
H -0.56 -1.33 -0.04

Structure: C=CC[C@H]1CC[C@@H](CC(=O)O)C1=O